Conformers of COC(=O)[C@H](CS)CC=O, calculated (isolated molecules, atoms numbered as in the SMILES, hydrogens last, machine-learned potential, ±0.1 kcal/mol)

| conformer | shape | relative energy (kcal/mol) |
| --- | --- | --- |
| 1 | C1-O2-C3-O4 1°; O2-C3-C5-C6 -41°; C3-C5-C6-S7 -61°; C5-C6-S7-H17 74°; C3-C5-C8-C9 -161° | 0.00 |
| 2 | C1-O2-C3-O4 2°; O2-C3-C5-C6 -86°; C3-C5-C6-S7 174°; C5-C6-S7-H17 79°; C3-C5-C8-C9 -62° | 0.62 |
| 3 | C1-O2-C3-O4 -1°; O2-C3-C5-C6 -56°; C3-C5-C6-S7 -56°; C5-C6-S7-H17 -67°; C3-C5-C8-C9 -71° | 0.70 |
| 4 | C1-O2-C3-O4 -3°; O2-C3-C5-C6 -20°; C3-C5-C6-S7 177°; C5-C6-S7-H17 -67°; C3-C5-C8-C9 60° | 0.97 |
| 5 | C1-O2-C3-O4 2°; O2-C3-C5-C6 -87°; C3-C5-C6-S7 173°; C5-C6-S7-H17 179°; C3-C5-C8-C9 -63° | 1.37 |